Reaction thermochemistry (computed, isolated molecules, 298.15 K, ±0.03 eV)

reaction                                                                          type                                             reaction enthalpy (eV)  ΔG (eV)
CC(CN(C)C)N(C)C + ClCl -> CC(CN(C)C)N(C)CCl + Cl                                  chlorination of a saturated carbon               -1.523                  -1.473
CC(CN(C)C)N(C)C + C -> 2 CCN(C)C                                                  exchange of groups with methane                  0.119                   0.017
Oc1nnco1 + ClCl -> Oc1nnc(Cl)o1 + Cl                                              chlorination of the aromatic ring                -1.047                  -1.028
Oc1nnco1 + O[N+](=O)[O-] -> O=[N+]([O-])c1nnc(O)o1 + O                            nitration of the aromatic ring with nitric acid  -0.686                  -0.640
CCc1c(CN)cccc1NC(C)=O + ClCl -> CC(=O)Nc1cccc(CN)c1CCCl + Cl                      chlorination of a saturated carbon               -1.293                  -1.262
CCc1c(CN)cccc1NC(C)=O + O[N+](=O)[O-] -> CCc1c(CN)cc([N+](=O)[O-])cc1NC(C)=O + O  nitration of the aromatic ring with nitric acid  -1.339                  -1.278